Vibrations (computed, isolated molecules, harmonic)

CS(=O)(=O)[C@H]1CCN(C#N)C1, C6H10N2O2S:

Harmonic vibrations (cm^-1): 28, 67, 110, 156, 188, 190, 232, 249, 292, 320, 372, 496, 505, 520, 552, 587, 666, 680, 781, 830, 911, 949, 965, 969, 980, 1020, 1082, 1093, 1175, 1179, 1186, 1211, 1255, 1274, 1290, 1322, 1342, 1354, 1377, 1381, 1405, 1461, 1464, 1499, 1514, 1528, 2279, 3034, 3047, 3062, 3086, 3105, 3120, 3133, 3144, 3168, 3176
Zero-point energy: 439 kJ/mol
Entropy at 298.15 K (vibrations below 60 cm^-1 counted as 60): 433.5 J/(mol K)
Rotational constants (GHz): 2.179, 0.603, 0.550

CC[C@H]1CCC[C@@H](CN)N1, C8H18N2:

Harmonic vibrations (cm^-1): 74, 108, 132, 143, 189, 236, 241, 252, 291, 354, 394, 432, 482, 498, 513, 578, 770, 820, 826, 853, 863, 907, 914, 951, 971, 998, 1022, 1051, 1074, 1084, 1090, 1125, 1138, 1172, 1188, 1208, 1219, 1254, 1285, 1302, 1315, 1331, 1343, 1349, 1369, 1379, 1385, 1406, 1414, 1421, 1435, 1476, 1485, 1493, 1498, 1500, 1504, 1508, 1516, 1658, 2876, 2889, 2994, 3020, 3024, 3027, 3028, 3037, 3070, 3074, 3079, 3085, 3088, 3110, 3119, 3507, 3510, 3595
Zero-point energy: 687 kJ/mol
Entropy at 298.15 K (vibrations below 60 cm^-1 counted as 60): 422.7 J/(mol K)
Rotational constants (GHz): 1.971, 0.839, 0.623

O=[N+]([O-])c1ccc(C[C@H](O)[C@@H](O)C2CC2)cc1, C12H15NO4:

Harmonic vibrations (cm^-1): 26, 34, 36, 58, 81, 94, 124, 156, 218, 239, 268, 284, 302, 330, 340, 368, 419, 430, 434, 464, 486, 529, 540, 641, 661, 685, 712, 765, 782, 825, 834, 853, 856, 871, 878, 892, 950, 957, 987, 990, 999, 1036, 1047, 1062, 1077, 1084, 1113, 1127, 1134, 1146, 1163, 1197, 1200, 1208, 1220, 1227, 1238, 1294, 1325, 1333, 1345, 1354, 1370, 1386, 1396, 1430, 1448, 1469, 1475, 1495, 1519, 1535, 1584, 1649, 1654, 3008, 3058, 3065, 3114, 3138, 3147, 3182, 3182, 3187, 3229, 3233, 3233, 3243, 3791, 3836
Zero-point energy: 684 kJ/mol
Entropy at 298.15 K (vibrations below 60 cm^-1 counted as 60): 536.8 J/(mol K)
Rotational constants (GHz): 0.829, 0.228, 0.209

CCCC(=O)O/N=C/S(C)(=O)=O, C6H11NO4S:

Harmonic vibrations (cm^-1): 20, 33, 56, 75, 104, 125, 175, 195, 198, 218, 252, 288, 320, 351, 391, 438, 483, 491, 551, 573, 666, 729, 802, 862, 886, 908, 913, 953, 969, 979, 994, 1073, 1099, 1113, 1160, 1179, 1257, 1291, 1307, 1360, 1381, 1385, 1403, 1423, 1452, 1457, 1466, 1493, 1509, 1518, 1658, 1857, 3040, 3048, 3058, 3070, 3091, 3101, 3119, 3128, 3150, 3175, 3195
Zero-point energy: 467 kJ/mol
Entropy at 298.15 K (vibrations below 60 cm^-1 counted as 60): 494.7 J/(mol K)
Rotational constants (GHz): 2.521, 0.286, 0.280

O=C(O)CCN=C=S, C4H5NO2S:

Harmonic vibrations (cm^-1): 3, 52, 65, 109, 192, 278, 452, 455, 498, 528, 620, 656, 769, 795, 917, 1071, 1079, 1144, 1171, 1215, 1295, 1324, 1380, 1444, 1474, 1501, 1817, 2128, 3066, 3074, 3107, 3127, 3769
Zero-point energy: 243 kJ/mol
Entropy at 298.15 K (vibrations below 60 cm^-1 counted as 60): 396.4 J/(mol K)
Rotational constants (GHz): 9.498, 0.495, 0.474